**Calculated geometry (isolated molecules, Å, at the energy minimum)**

20
C8H10N2
C 1.3688 -0.6609 -0.0919
C 0.3197 -0.6375 0.8247
H 2.2294 0.0408 3.5373
C 0.6413 -0.3988 2.1597
H -0.8669 -0.2595 -2.3763
C -1.0966 -0.9074 0.4697
H -0.3211 0.9077 -1.1713
N 2.9732 -0.1733 1.6333
H -2.6024 1.9562 -1.1940
C -1.1944 0.3631 -1.5403
N -1.7717 -0.5181 -0.5356
H -3.1135 0.7943 -2.4160
H 1.1941 -0.8779 -1.1351
H -1.8593 1.9863 -2.7962
C 1.9641 -0.1617 2.5079
H 3.4917 -0.4524 -0.3344
H -0.1302 -0.3922 2.9178
C 2.6624 -0.4296 0.3606
H -1.6314 -1.5145 1.1990
C -2.2574 1.3353 -2.0190
SMILES: CC/N=C\c1ccncc1

21
C5H12N2OS
N 0.3253 0.8063 0.7148
C -2.1698 2.0115 -0.4176
H 0.2215 -2.8105 1.7944
H 0.2376 2.8897 0.8906
H 1.6164 0.0995 -0.7683
H 1.4739 2.3154 -0.2557
H 1.7640 -3.2624 -0.0373
H 2.0504 -1.9818 -1.2225
H -0.1016 -1.1103 2.2060
H 0.4690 -2.7700 -1.1447
C 0.4837 2.1126 0.1670
C -0.0705 -1.8386 1.4021
S -0.6328 2.3576 -1.2749
O -0.3820 1.1954 -2.1692
N 0.9026 -1.4202 0.4178
C 0.9598 -0.1115 0.0760
H -2.0835 1.0419 0.0655
C 1.3141 -2.4131 -0.5492
H -2.3563 2.7984 0.3119
H -2.9504 2.0068 -1.1734
H -1.0713 -1.9167 0.9667
SMILES: CN(C)/C=N/C[S@](C)=O

28
C10H13N3O2
O -3.2062 1.6768 4.1614
H 2.4100 -0.2856 0.6653
H -2.2921 1.8142 1.9597
H -0.8451 -1.0120 -4.2208
H -0.2841 -0.8044 4.6651
N 0.8686 -0.2738 -3.2259
C -0.5947 0.7574 1.1394
H 0.8925 1.3643 -4.4939
C -1.3617 0.5306 3.3884
C 1.0156 -0.7111 -1.9449
C 0.4233 -0.1572 1.3931
C 0.5347 -0.7161 2.6688
H 1.3980 1.6902 -2.8190
N -2.3154 0.8882 4.4432
O -2.1649 0.3753 5.5432
H 0.4490 -2.1865 -3.9297
C 1.4097 -0.5668 0.3242
H 1.4005 -1.6638 0.2489
C 0.2402 -1.1508 -4.1885
H -0.6713 1.1939 0.1549
C -1.4964 1.1084 2.1376
C -0.3543 -0.3797 3.6764
N 1.1544 0.0708 -0.9460
H 1.3262 -1.4256 2.8741
C 0.6991 1.1458 -3.4458
H 1.0369 -1.8016 -1.8527
H -0.3143 1.4748 -3.1949
H 0.6418 -0.9557 -5.1814
SMILES: CN(C)/C=N/Cc1ccc([N+](=O)[O-])cc1

23
C7H14N2
H -1.1646 1.2421 2.6929
C -1.8022 -1.7475 -2.2995
N 0.5591 1.6182 1.5795
H -1.9737 -2.6574 -1.7440
H 0.2100 -2.4078 -2.9381
C 2.0051 1.5283 1.6913
H -2.6821 -1.3038 -2.7376
H 2.3522 0.5017 1.8595
H -0.4840 -1.0547 -3.9424
C -0.0839 1.1451 2.7937
H 0.2384 1.7622 3.6310
H -1.0073 1.0969 0.3476
H 0.1531 0.0977 3.0153
C -0.5011 -1.5983 -3.0111
H -0.9471 0.2537 -1.8766
N 0.3430 -0.5121 0.4478
H 2.4633 1.9038 0.7768
C -0.0436 -1.2241 -0.5300
H 0.5455 1.3743 -0.4643
H 2.3376 2.1506 2.5210
H 0.1666 -2.2947 -0.4744
C 0.0711 0.9265 0.4133
C -0.7556 -0.8005 -1.7518
SMILES: CN(C)C/N=C\C1CC1

18
C5H10N2O
H -1.2083 -1.9647 -2.0946
H -1.5787 -0.2952 -1.6187
O 1.9483 3.4872 1.4348
H -0.4615 -2.0540 1.4420
N -0.2800 0.9787 0.3136
C -0.7776 -1.0365 -1.7237
H 1.3319 0.1535 -0.7606
C -1.0092 -1.8260 0.5279
C 1.6189 2.3996 1.0205
N -0.0915 -1.3012 -0.4698
H -0.0615 -0.6736 -2.4603
C 0.6169 -0.1470 0.0083
H 1.1655 -0.4351 0.9075
H -0.5009 2.8930 0.9679
C 0.1858 2.0770 0.7527
H 2.3678 1.6167 0.8297
H -1.8165 -1.1242 0.7687
H -1.4496 -2.7484 0.1542
SMILES: CN(C)C/N=C\C=O